## Calculated bonds broken and formed (isolated molecules, 298.15 K, bond dissociation enthalpies in kcal/mol, machine-learned potential, ±0.6 kcal/mol)

CC(=O)Oc1cc(S(C)(=O)=O)on1 + [H][H] -> CC=O + CS(=O)(=O)c1cc(O)no1
Broken: C-O in CC(=O)Oc1cc(S(C)(=O)=O)on1 80.7, H-H in [H][H] 104.1
Formed: C-H in CC=O 89.1, O-H in CS(=O)(=O)c1cc(O)no1 95.3
ΔH = 184.8 - 184.4 = 0.4 kcal/mol